Bond dissociation enthalpies (calculated, isolated molecules, 298.15 K, ±0.02 eV)

CC(=O)OCC=CS(C)(=O)=O:

bond	radicals formed	bond dissociation enthalpy (eV)
C-C	methyl radical, [CH3] + CS(=O)(=O)C=CCO[C]=O	4.139
C-O	acetyl radical, C[C]=O + CS(=O)(=O)C=CC[O]	4.336
C-O	CC([O])=O + [CH2]C=CS(C)(=O)=O	3.195
C-C	[CH2]OC(C)=O + [CH]=CS(C)(=O)=O	4.368
C-S	[CH]=CCOC(C)=O + C[S](=O)=O	3.540
C-S	CC(=O)OCC=C[S](=O)=O + methyl radical, [CH3]	3.131
C-H	[CH2]C(=O)OCC=CS(C)(=O)=O + hydrogen atom, [H]	4.302
C-H	CC(=O)O[CH]C=CS(C)(=O)=O + hydrogen atom, [H]	3.585
C-H	CC(=O)OC[C]=CS(C)(=O)=O + hydrogen atom, [H]	4.683
C-H	CC(=O)OCC=[C]S(C)(=O)=O + hydrogen atom, [H]	4.828
C-H	[CH2]S(=O)(=O)C=CCOC(C)=O + hydrogen atom, [H]	4.522

CC(=O)OCC=Cc1ccccc1:

bond	radicals formed	bond dissociation enthalpy (eV)
C-C	methyl radical, [CH3] + O=[C]OCC=Cc1ccccc1	4.079
C-O	acetyl radical, C[C]=O + [O]CC=Cc1ccccc1	4.347
C-O	CC([O])=O + [CH2]C=Cc1ccccc1	3.007
C-C	[CH2]OC(C)=O + [CH]=Cc1ccccc1	4.347
C-C	[CH]=CCOC(C)=O + phenyl radical, [c]1ccccc1	5.073
C-H	[CH2]C(=O)OCC=Cc1ccccc1 + hydrogen atom, [H]	4.280
C-H	CC(=O)O[CH]C=Cc1ccccc1 + hydrogen atom, [H]	3.431
C-H	CC(=O)OC[C]=Cc1ccccc1 + hydrogen atom, [H]	4.761
C-H	CC(=O)OCC=[C]c1ccccc1 + hydrogen atom, [H]	4.526
C-H	CC(=O)OCC=Cc1[c]cccc1 + hydrogen atom, [H]	4.871
C-H	CC(=O)OCC=Cc1c[c]ccc1 + hydrogen atom, [H]	4.884
C-H	CC(=O)OCC=Cc1cc[c]cc1 + hydrogen atom, [H]	4.900

CC(C)(C)C=CCC(C)(C)C:

bond	radicals formed	bond dissociation enthalpy (eV)
C-C	methyl radical, [CH3] + C[C](C)C=CCC(C)(C)C	3.177
C-C	tert-butyl radical, C[C](C)C + [CH]=CCC(C)(C)C	4.259
C-C	[CH]=CC(C)(C)C + [CH2]C(C)(C)C	4.381
C-C	[CH2]C=CC(C)(C)C + tert-butyl radical, C[C](C)C	3.157
C-C	C[C](C)CC=CC(C)(C)C + methyl radical, [CH3]	3.799
C-H	[CH2]C(C)(C)C=CCC(C)(C)C + hydrogen atom, [H]	4.436
C-H	CC(C)(C)[C]=CCC(C)(C)C + hydrogen atom, [H]	4.693
C-H	CC(C)(C)C=[C]CC(C)(C)C + hydrogen atom, [H]	4.641
C-H	CC(C)(C)[CH]C=CC(C)(C)C + hydrogen atom, [H]	3.854
C-H	[CH2]C(C)(C)CC=CC(C)(C)C + hydrogen atom, [H]	4.448